**Calculated enthalpies of isomers (gas phase, 298.15 K)**

C10H12O2 (±0.9 kJ/mol)

| isomer | ΔH relative to the lowest isomer listed (kJ/mol) |
| --- | --- |
| COc1ccc(/C=C(\C)O)cc1 | 9 |
| COc1ccc(/C=C(/C)O)cc1 | 0 |

C3N4O3 (±1.9 kJ/mol)

| isomer | ΔH relative to the lowest isomer listed (kJ/mol) |
| --- | --- |
| N#Cc1nonc1[N+](=O)[O-] | 55 |
| N#Cc1onnc1[N+](=O)[O-] | 0 |

C16H23NO2 (±1.2 kJ/mol)

| isomer | ΔH relative to the lowest isomer listed (kJ/mol) |
| --- | --- |
| c1ccc(CO[C@@H]2CC[C@@H]3OCNCC[C@@H]3C2)cc1 | 13 |
| c1ccc(CO[C@@H]2CC[C@H]3OCNCC[C@@H]3C2)cc1 | 9 |
| c1ccc(CO[C@@H]2CC[C@H]3OCNCC[C@H]3C2)cc1 | 8 |
| c1ccc(CO[C@@H]2CC[C@@H]3OCNCC[C@H]3C2)cc1 | 0 |